Computed bond strengths (gas phase, 298.15 K, ±2 kJ/mol)

3-cyclopropylpyridine, c1cncc(C2CC2)c1:

{"bond": "C-C", "radicals_formed": "[c]1cccnc1 + [CH]1CC1", "bond_dissociation_enthalpy_kj_per_mol": 473}
{"bond": "C-H", "radicals_formed": "[c]1cncc(C2CC2)c1 + hydrogen atom, [H]", "bond_dissociation_enthalpy_kj_per_mol": 472}
{"bond": "C-H", "radicals_formed": "[c]1ccc(C2CC2)cn1 + hydrogen atom, [H]", "bond_dissociation_enthalpy_kj_per_mol": 450}
{"bond": "C-H", "radicals_formed": "[c]1ncccc1C1CC1 + hydrogen atom, [H]", "bond_dissociation_enthalpy_kj_per_mol": 444}
{"bond": "C-H", "radicals_formed": "c1cncc([C]2CC2)c1 + hydrogen atom, [H]", "bond_dissociation_enthalpy_kj_per_mol": 410}
{"bond": "C-H", "radicals_formed": "[CH]1CC1c1cccnc1 + hydrogen atom, [H]", "bond_dissociation_enthalpy_kj_per_mol": 453}
{"bond": "C-H", "radicals_formed": "[c]1ccncc1C1CC1 + hydrogen atom, [H]", "bond_dissociation_enthalpy_kj_per_mol": 466}

3-cyclobutylpyridine, c1cncc(C2CCC2)c1:

{"bond": "C-C", "radicals_formed": "[c]1cccnc1 + [CH]1CCC1", "bond_dissociation_enthalpy_kj_per_mol": 437}
{"bond": "C-H", "radicals_formed": "[c]1cncc(C2CCC2)c1 + hydrogen atom, [H]", "bond_dissociation_enthalpy_kj_per_mol": 472}
{"bond": "C-H", "radicals_formed": "[c]1ccc(C2CCC2)cn1 + hydrogen atom, [H]", "bond_dissociation_enthalpy_kj_per_mol": 449}
{"bond": "C-H", "radicals_formed": "[c]1ncccc1C1CCC1 + hydrogen atom, [H]", "bond_dissociation_enthalpy_kj_per_mol": 445}
{"bond": "C-H", "radicals_formed": "c1cncc([C]2CCC2)c1 + hydrogen atom, [H]", "bond_dissociation_enthalpy_kj_per_mol": 362}
{"bond": "C-H", "radicals_formed": "[CH]1CCC1c1cccnc1 + hydrogen atom, [H]", "bond_dissociation_enthalpy_kj_per_mol": 420}
{"bond": "C-H", "radicals_formed": "[CH]1CC(c2cccnc2)C1 + hydrogen atom, [H]", "bond_dissociation_enthalpy_kj_per_mol": 419}
{"bond": "C-H", "radicals_formed": "[c]1ccncc1C1CCC1 + hydrogen atom, [H]", "bond_dissociation_enthalpy_kj_per_mol": 466}

3-oxiranylpyridine, c1cncc(C2CO2)c1:

{"bond": "C-C", "radicals_formed": "[c]1cccnc1 + [CH]1CO1", "bond_dissociation_enthalpy_kj_per_mol": 460}
{"bond": "C-H", "radicals_formed": "[c]1cncc(C2CO2)c1 + hydrogen atom, [H]", "bond_dissociation_enthalpy_kj_per_mol": 474}
{"bond": "C-H", "radicals_formed": "[c]1ccc(C2CO2)cn1 + hydrogen atom, [H]", "bond_dissociation_enthalpy_kj_per_mol": 451}
{"bond": "C-H", "radicals_formed": "[c]1ncccc1C1CO1 + hydrogen atom, [H]", "bond_dissociation_enthalpy_kj_per_mol": 447}
{"bond": "C-H", "radicals_formed": "c1cncc([C]2CO2)c1 + hydrogen atom, [H]", "bond_dissociation_enthalpy_kj_per_mol": 407}
{"bond": "C-H", "radicals_formed": "[CH]1OC1c1cccnc1 + hydrogen atom, [H]", "bond_dissociation_enthalpy_kj_per_mol": 435}
{"bond": "C-H", "radicals_formed": "[c]1ccncc1C1CO1 + hydrogen atom, [H]", "bond_dissociation_enthalpy_kj_per_mol": 472}

Brc1ccc(Cc2ccccc2)[nH]1:

{"bond": "C-Br", "radicals_formed": "bromine atom, [Br] + [c]1ccc(Cc2ccccc2)[nH]1", "bond_dissociation_enthalpy_kj_per_mol": 365}
{"bond": "C-C", "radicals_formed": "Brc1cc[c][nH]1 + benzyl radical, [CH2]c1ccccc1", "bond_dissociation_enthalpy_kj_per_mol": 416}
{"bond": "C-C", "radicals_formed": "[CH2]c1ccc(Br)[nH]1 + phenyl radical, [c]1ccccc1", "bond_dissociation_enthalpy_kj_per_mol": 370}
{"bond": "C-H", "radicals_formed": "Brc1[c]cc(Cc2ccccc2)[nH]1 + hydrogen atom, [H]", "bond_dissociation_enthalpy_kj_per_mol": 504}
{"bond": "C-H", "radicals_formed": "Brc1c[c]c(Cc2ccccc2)[nH]1 + hydrogen atom, [H]", "bond_dissociation_enthalpy_kj_per_mol": 499}
{"bond": "C-H", "radicals_formed": "Brc1ccc([CH]c2ccccc2)[nH]1 + hydrogen atom, [H]", "bond_dissociation_enthalpy_kj_per_mol": 335}
{"bond": "C-H", "radicals_formed": "Brc1ccc(Cc2[c]cccc2)[nH]1 + hydrogen atom, [H]", "bond_dissociation_enthalpy_kj_per_mol": 471}
{"bond": "C-H", "radicals_formed": "Brc1ccc(Cc2c[c]ccc2)[nH]1 + hydrogen atom, [H]", "bond_dissociation_enthalpy_kj_per_mol": 471}
{"bond": "C-H", "radicals_formed": "Brc1ccc(Cc2cc[c]cc2)[nH]1 + hydrogen atom, [H]", "bond_dissociation_enthalpy_kj_per_mol": 473}
{"bond": "N-H", "radicals_formed": "BrC1=CC=C(Cc2ccccc2)[N]1 + hydrogen atom, [H]", "bond_dissociation_enthalpy_kj_per_mol": 367}

Brc1ccc[nH]1:

{"bond": "C-Br", "radicals_formed": "bromine atom, [Br] + [c]1ccc[nH]1", "bond_dissociation_enthalpy_kj_per_mol": 364}
{"bond": "C-H", "radicals_formed": "Brc1[c]cc[nH]1 + hydrogen atom, [H]", "bond_dissociation_enthalpy_kj_per_mol": 504}
{"bond": "C-H", "radicals_formed": "Brc1c[c]c[nH]1 + hydrogen atom, [H]", "bond_dissociation_enthalpy_kj_per_mol": 499}
{"bond": "C-H", "radicals_formed": "Brc1cc[c][nH]1 + hydrogen atom, [H]", "bond_dissociation_enthalpy_kj_per_mol": 502}
{"bond": "N-H", "radicals_formed": "BrC1=CC=C[N]1 + hydrogen atom, [H]", "bond_dissociation_enthalpy_kj_per_mol": 379}

C#CCc1ccc(CC#N)[nH]1:

{"bond": "C-C", "radicals_formed": "[C]#C + [CH2]c1ccc(CC#N)[nH]1", "bond_dissociation_enthalpy_kj_per_mol": 460}
{"bond": "C-C", "radicals_formed": "C#C[CH2] + N#CCc1cc[c][nH]1", "bond_dissociation_enthalpy_kj_per_mol": 416}
{"bond": "C-C", "radicals_formed": "C#CCc1cc[c][nH]1 + [CH2]C#N", "bond_dissociation_enthalpy_kj_per_mol": 431}
{"bond": "C-C", "radicals_formed": "C#CCc1ccc([CH2])[nH]1 + [C]#N", "bond_dissociation_enthalpy_kj_per_mol": 438}
{"bond": "C-H", "radicals_formed": "[C]#CCc1ccc(CC#N)[nH]1 + hydrogen atom, [H]", "bond_dissociation_enthalpy_kj_per_mol": 559}
{"bond": "C-H", "radicals_formed": "C#C[CH]c1ccc(CC#N)[nH]1 + hydrogen atom, [H]", "bond_dissociation_enthalpy_kj_per_mol": 320}
{"bond": "C-H", "radicals_formed": "C#CCc1[c]cc(CC#N)[nH]1 + hydrogen atom, [H]", "bond_dissociation_enthalpy_kj_per_mol": 500}
{"bond": "C-H", "radicals_formed": "C#CCc1c[c]c(CC#N)[nH]1 + hydrogen atom, [H]", "bond_dissociation_enthalpy_kj_per_mol": 499}
{"bond": "C-H", "radicals_formed": "C#CCc1ccc([CH]C#N)[nH]1 + hydrogen atom, [H]", "bond_dissociation_enthalpy_kj_per_mol": 322}
{"bond": "N-H", "radicals_formed": "C#CCC1=CC=C(CC#N)[N]1 + hydrogen atom, [H]", "bond_dissociation_enthalpy_kj_per_mol": 376}

C#CCc1ccc(P(C)C)[nH]1:

{"bond": "C-C", "radicals_formed": "[C]#C + [CH2]c1ccc(P(C)C)[nH]1", "bond_dissociation_enthalpy_kj_per_mol": 459}
{"bond": "C-C", "radicals_formed": "C#C[CH2] + CP(C)c1cc[c][nH]1", "bond_dissociation_enthalpy_kj_per_mol": 414}
{"bond": "C-P", "radicals_formed": "C#CCc1cc[c][nH]1 + C[P]C", "bond_dissociation_enthalpy_kj_per_mol": 397}
{"bond": "C-P", "radicals_formed": "C#CCc1ccc([P]C)[nH]1 + methyl radical, [CH3]", "bond_dissociation_enthalpy_kj_per_mol": 286}
{"bond": "C-H", "radicals_formed": "[C]#CCc1ccc(P(C)C)[nH]1 + hydrogen atom, [H]", "bond_dissociation_enthalpy_kj_per_mol": 558}
{"bond": "C-H", "radicals_formed": "C#C[CH]c1ccc(P(C)C)[nH]1 + hydrogen atom, [H]", "bond_dissociation_enthalpy_kj_per_mol": 319}
{"bond": "C-H", "radicals_formed": "C#CCc1[c]cc(P(C)C)[nH]1 + hydrogen atom, [H]", "bond_dissociation_enthalpy_kj_per_mol": 497}
{"bond": "C-H", "radicals_formed": "C#CCc1c[c]c(P(C)C)[nH]1 + hydrogen atom, [H]", "bond_dissociation_enthalpy_kj_per_mol": 496}
{"bond": "C-H", "radicals_formed": "C#CCc1ccc(P([CH2])C)[nH]1 + hydrogen atom, [H]", "bond_dissociation_enthalpy_kj_per_mol": 408}
{"bond": "N-H", "radicals_formed": "C#CCC1=CC=C(P(C)C)[N]1 + hydrogen atom, [H]", "bond_dissociation_enthalpy_kj_per_mol": 376}

C#CCc1ccc[nH]1:

{"bond": "C-C", "radicals_formed": "[C]#C + [CH2]c1ccc[nH]1", "bond_dissociation_enthalpy_kj_per_mol": 460}
{"bond": "C-C", "radicals_formed": "C#C[CH2] + [c]1ccc[nH]1", "bond_dissociation_enthalpy_kj_per_mol": 414}
{"bond": "C-H", "radicals_formed": "[C]#CCc1ccc[nH]1 + hydrogen atom, [H]", "bond_dissociation_enthalpy_kj_per_mol": 557}
{"bond": "C-H", "radicals_formed": "C#C[CH]c1ccc[nH]1 + hydrogen atom, [H]", "bond_dissociation_enthalpy_kj_per_mol": 318}
{"bond": "C-H", "radicals_formed": "C#CCc1[c]cc[nH]1 + hydrogen atom, [H]", "bond_dissociation_enthalpy_kj_per_mol": 499}
{"bond": "C-H", "radicals_formed": "C#CCc1c[c]c[nH]1 + hydrogen atom, [H]", "bond_dissociation_enthalpy_kj_per_mol": 499}
{"bond": "C-H", "radicals_formed": "C#CCc1cc[c][nH]1 + hydrogen atom, [H]", "bond_dissociation_enthalpy_kj_per_mol": 501}
{"bond": "N-H", "radicals_formed": "C#CCC1=CC=C[N]1 + hydrogen atom, [H]", "bond_dissociation_enthalpy_kj_per_mol": 386}